Reaction enthalpies from bond strengths, calculated (isolated molecules, 298.15 K, bond dissociation enthalpies in kcal/mol, ±0.5 kcal/mol)

CC(C)c1cccc(OCC=O)c1 + hydrogen peroxide (OO) → formic acid (O=CO) + CC(C)c1cccc(OCO)c1
Broken: C-C in CC(C)c1cccc(OCC=O)c1 79.3, O-O in hydrogen peroxide (OO) 50.1
Formed: C-O in formic acid (O=CO) 109.2, C-O in CC(C)c1cccc(OCO)c1 98.1
ΔH = 129.4 - 207.3 = -77.9 kcal/mol

CC(C)(Br)CCl + hydrogen fluoride (F) → FCCl + CC(C)Br
Broken: C-C in CC(C)(Br)CCl 86.9, F-H in hydrogen fluoride (F) 136.3
Formed: C-F in FCCl 109.7, C-H in CC(C)Br 97.2
ΔH = 223.2 - 206.9 = 16.3 kcal/mol